Vibrations, calculated (isolated molecules, harmonic)

CP(C)[C@H]1C[C@H](C(F)F)C[C@H]2COCC[C@H]21, C12H21F2OP:

Vibrational wavenumbers, cm⁻¹: 43, 56, 72, 85, 117, 121, 163, 191, 197, 220, 230, 251, 263, 287, 292, 315, 368, 379, 406, 419, 474, 497, 534, 558, 611, 649, 675, 692, 727, 782, 814, 826, 858, 870, 877, 891, 910, 923, 953, 962, 964, 987, 1022, 1039, 1062, 1070, 1078, 1099, 1131, 1142, 1155, 1165, 1185, 1191, 1220, 1240, 1263, 1275, 1297, 1307, 1316, 1321, 1330, 1337, 1344, 1351, 1361, 1370, 1387, 1389, 1397, 1406, 1417, 1427, 1458, 1465, 1471, 1475, 1482, 1484, 1496, 1499, 1509, 1511, 2971, 2975, 2977, 3003, 3015, 3020, 3023, 3042, 3046, 3052, 3059, 3091, 3093, 3098, 3100, 3102, 3108, 3110, 3111, 3125, 3130
Zero-point energy: 201.1 kcal/mol
Entropy at 298.15 K (vibrations below 60 cm^-1 counted as 60): 537.2 J/(mol K)
Rotational constants (GHz): 0.469, 0.449, 0.255

CP(C)[C@H]1C[C@@H](C(F)F)C[C@H]2COCC[C@H]21, C12H21F2OP:

Vibrational wavenumbers, cm⁻¹: 43, 61, 70, 98, 104, 135, 170, 187, 199, 211, 225, 235, 245, 276, 289, 318, 362, 388, 392, 409, 476, 496, 510, 550, 598, 630, 680, 689, 727, 784, 809, 827, 862, 874, 882, 904, 913, 932, 945, 964, 970, 1010, 1029, 1046, 1061, 1089, 1095, 1117, 1137, 1145, 1154, 1165, 1170, 1194, 1222, 1234, 1259, 1276, 1297, 1300, 1316, 1325, 1327, 1331, 1341, 1354, 1366, 1371, 1388, 1389, 1392, 1404, 1416, 1424, 1446, 1466, 1471, 1475, 1482, 1485, 1496, 1499, 1509, 1512, 2971, 2973, 2975, 3002, 3014, 3020, 3021, 3023, 3030, 3038, 3045, 3078, 3087, 3090, 3093, 3096, 3108, 3109, 3111, 3125, 3130
Zero-point energy: 201.0 kcal/mol
Entropy at 298.15 K (vibrations below 60 cm^-1 counted as 60): 539.0 J/(mol K)
Rotational constants (GHz): 0.486, 0.392, 0.239

CP(C)[C@H]1C[C@@H](C(F)F)c2ccccc2O1, C12H15F2OP:

Vibrational wavenumbers, cm⁻¹: 31, 56, 62, 86, 114, 133, 168, 181, 197, 203, 224, 274, 277, 321, 322, 357, 375, 455, 486, 525, 542, 551, 571, 601, 638, 690, 732, 733, 770, 781, 796, 837, 856, 875, 889, 920, 929, 969, 973, 997, 1028, 1054, 1076, 1086, 1106, 1121, 1140, 1156, 1173, 1200, 1229, 1250, 1262, 1303, 1309, 1314, 1327, 1329, 1347, 1353, 1388, 1393, 1431, 1466, 1472, 1477, 1484, 1486, 1489, 1528, 1626, 1658, 2982, 3035, 3036, 3037, 3045, 3091, 3120, 3124, 3126, 3131, 3132, 3188, 3201, 3210, 3224
Zero-point energy: 156.2 kcal/mol
Entropy at 298.15 K (vibrations below 60 cm^-1 counted as 60): 526.2 J/(mol K)
Rotational constants (GHz): 0.615, 0.361, 0.244

CP(C)[C@H]1C[C@H](/C=N/O)[C@]1(C)S(=O)(=O)c1ccnc2ccncc12, C16H20N3O3PS:

Vibrational wavenumbers, cm⁻¹: 22, 40, 44, 52, 58, 77, 91, 135, 149, 176, 177, 185, 191, 199, 202, 211, 227, 242, 255, 261, 276, 289, 296, 303, 310, 337, 376, 414, 423, 440, 462, 476, 486, 515, 528, 547, 553, 574, 601, 634, 676, 682, 702, 724, 731, 763, 813, 828, 828, 836, 844, 847, 877, 887, 892, 926, 950, 960, 967, 971, 990, 992, 995, 1001, 1003, 1034, 1060, 1072, 1104, 1126, 1157, 1163, 1177, 1179, 1212, 1220, 1245, 1250, 1250, 1268, 1281, 1292, 1305, 1318, 1319, 1334, 1336, 1359, 1380, 1406, 1411, 1447, 1450, 1465, 1466, 1467, 1476, 1481, 1486, 1497, 1508, 1524, 1601, 1620, 1645, 1689, 3027, 3031, 3041, 3059, 3070, 3079, 3115, 3116, 3117, 3129, 3133, 3134, 3140, 3141, 3178, 3190, 3217, 3219, 3239, 3838
Zero-point energy: 217.0 kcal/mol
Entropy at 298.15 K (vibrations below 60 cm^-1 counted as 60): 670.1 J/(mol K)
Rotational constants (GHz): 0.321, 0.168, 0.128

CP(C)[C@H]1C[C@H](/C=N/O)[C@@H]2CCCCCC[C@H]2N1, C14H27N2OP:

Vibrational wavenumbers, cm⁻¹: 32, 45, 57, 71, 95, 108, 133, 156, 162, 179, 184, 211, 228, 240, 258, 266, 276, 298, 308, 339, 355, 366, 386, 395, 440, 464, 494, 528, 548, 561, 593, 646, 687, 732, 735, 747, 779, 816, 826, 843, 862, 876, 896, 897, 909, 932, 944, 954, 958, 965, 974, 998, 1008, 1041, 1060, 1076, 1090, 1126, 1136, 1139, 1144, 1153, 1169, 1195, 1219, 1231, 1245, 1262, 1272, 1278, 1289, 1296, 1310, 1310, 1314, 1326, 1333, 1340, 1362, 1368, 1371, 1379, 1384, 1391, 1396, 1403, 1412, 1421, 1456, 1466, 1471, 1474, 1478, 1482, 1487, 1489, 1491, 1494, 1500, 1511, 1522, 1695, 2902, 2913, 3013, 3019, 3020, 3028, 3029, 3032, 3032, 3040, 3045, 3049, 3054, 3056, 3064, 3068, 3071, 3075, 3089, 3096, 3117, 3118, 3119, 3123, 3128, 3494, 3845
Zero-point energy: 252.6 kcal/mol
Entropy at 298.15 K (vibrations below 60 cm^-1 counted as 60): 594.5 J/(mol K)
Rotational constants (GHz): 0.419, 0.278, 0.193

CP(C)[C@H]1C[C@H](/C=N\O)[C@H]2CCCCCC[C@H]2N1, C14H27N2OP:

Vibrational wavenumbers, cm⁻¹: 45, 50, 60, 77, 97, 108, 139, 154, 168, 188, 200, 207, 219, 233, 261, 267, 289, 293, 325, 334, 363, 405, 410, 424, 458, 480, 500, 523, 534, 601, 677, 688, 722, 726, 737, 747, 780, 794, 826, 846, 858, 880, 886, 894, 898, 909, 914, 923, 955, 965, 982, 989, 1008, 1043, 1048, 1072, 1102, 1110, 1120, 1134, 1142, 1158, 1168, 1192, 1222, 1226, 1242, 1252, 1272, 1286, 1296, 1306, 1310, 1318, 1320, 1325, 1340, 1346, 1356, 1363, 1371, 1380, 1383, 1392, 1396, 1402, 1403, 1408, 1430, 1465, 1467, 1476, 1483, 1485, 1487, 1490, 1492, 1494, 1504, 1511, 1521, 1699, 2903, 2907, 3015, 3016, 3018, 3021, 3023, 3028, 3034, 3037, 3043, 3048, 3053, 3061, 3066, 3067, 3072, 3087, 3094, 3099, 3108, 3121, 3122, 3130, 3165, 3516, 3844
Zero-point energy: 252.9 kcal/mol
Entropy at 298.15 K (vibrations below 60 cm^-1 counted as 60): 588.6 J/(mol K)
Rotational constants (GHz): 0.522, 0.258, 0.210